Bond lengths and angles (calculated, gas phase, atoms numbered as in the SMILES, hydrogens last)

CO/C(Cc1ccc(Cl)cc1)=N\CCC(C)=O:

| bond | length (Å) |
| --- | --- |
| C1-O2 | 1.424 |
| O2-C3 | 1.363 |
| C3-C4 | 1.506 |
| C4-C5 | 1.514 |
| C5:C6 | 1.395 |
| C6:C7 | 1.389 |
| C7:C8 | 1.389 |
| C8-Cl9 | 1.732 |
| C8:C10 | 1.387 |
| C10:C11 | 1.391 |
| C3=N12 | 1.267 |
| N12-C13 | 1.455 |
| C13-C14 | 1.528 |
| C14-C15 | 1.514 |
| C15-C16 | 1.508 |
| C15=O17 | 1.213 |
| C11:C5 | 1.393 |

| angle | value (degrees) |
| --- | --- |
| C1-O2-C3 | 119.5 |
| O2-C3-C4 | 119.2 |
| O2-C3-N12 | 121.4 |
| C4-C3-N12 | 119.3 |
| C3-C4-C5 | 111.6 |
| C4-C5-C6 | 120.0 |
| C4-C5-C11 | 121.2 |
| C6-C5-C11 | 118.8 |
| C5-C6-C7 | 120.9 |
| C6-C7-C8 | 119.2 |
| C7-C8-Cl9 | 119.5 |
| C7-C8-C10 | 121.1 |
| Cl9-C8-C10 | 119.4 |
| C8-C10-C11 | 119.0 |

CC(C)(C)c1n[nH]c(OC(F)(F)F)n1:

| bond | length (Å) |
| --- | --- |
| C1-C2 | 1.524 |
| C2-C3 | 1.531 |
| C2-C4 | 1.531 |
| C2-C5 | 1.500 |
| C5:N6 | 1.318 |
| N6:N7 | 1.364 |
| N7:C8 | 1.335 |
| C8-O9 | 1.354 |
| O9-C10 | 1.370 |
| C10-F11 | 1.320 |
| C10-F12 | 1.319 |
| C10-F13 | 1.320 |
| C8:N14 | 1.300 |
| N14:C5 | 1.378 |

| angle | value (degrees) |
| --- | --- |
| C1-C2-C3 | 110.0 |
| C1-C2-C4 | 110.0 |
| C1-C2-C5 | 110.3 |
| C3-C2-C4 | 109.4 |
| C3-C2-C5 | 108.4 |
| C4-C2-C5 | 108.6 |
| C2-C5-N6 | 123.9 |
| C2-C5-N14 | 121.6 |
| N6-C5-N14 | 114.5 |
| C5-N6-N7 | 102.6 |
| N6-N7-C8 | 108.8 |
| N7-C8-O9 | 118.4 |
| N7-C8-N14 | 112.3 |
| O9-C8-N14 | 129.3 |

CC(=O)/C=N/C(=O)CC1CC1:

| bond | length (Å) |
| --- | --- |
| C1-C2 | 1.499 |
| C2=O3 | 1.213 |
| C2-C4 | 1.500 |
| C4=N5 | 1.270 |
| N5-C6 | 1.418 |
| C6=O7 | 1.206 |
| C6-C8 | 1.507 |
| C8-C9 | 1.510 |
| C9-C10 | 1.504 |
| C10-C11 | 1.505 |
| C11-C9 | 1.499 |

| angle | value (degrees) |
| --- | --- |
| C1-C2-O3 | 123.9 |
| C1-C2-C4 | 118.0 |
| O3-C2-C4 | 118.1 |
| C2-C4-N5 | 120.7 |
| C4-N5-C6 | 117.6 |
| N5-C6-O7 | 121.5 |
| N5-C6-C8 | 113.8 |
| O7-C6-C8 | 124.7 |
| C6-C8-C9 | 111.6 |
| C8-C9-C10 | 118.4 |
| C8-C9-C11 | 119.1 |
| C10-C9-C11 | 60.2 |
| C9-C10-C11 | 59.8 |
| C10-C11-C9 | 60.1 |

C=CC[C@H]1N[C@@H]1CCO:

| bond | length (Å) |
| --- | --- |
| C1=C2 | 1.332 |
| C2-C3 | 1.502 |
| C3-C4 | 1.501 |
| C4-N5 | 1.474 |
| N5-C6 | 1.481 |
| C6-C7 | 1.509 |
| C7-C8 | 1.523 |
| C8-O9 | 1.412 |
| C6-C4 | 1.477 |

| angle | value (degrees) |
| --- | --- |
| C1-C2-C3 | 125.2 |
| C2-C3-C4 | 114.3 |
| C3-C4-N5 | 119.2 |
| C3-C4-C6 | 120.5 |
| N5-C4-C6 | 60.2 |
| C4-N5-C6 | 60.0 |
| N5-C6-C7 | 117.2 |
| N5-C6-C4 | 59.8 |
| C7-C6-C4 | 123.5 |
| C6-C7-C8 | 114.5 |
| C7-C8-O9 | 112.5 |

N#Cc1ccc(C2=CCC[C@H]2F)cc1:

| bond | length (Å) |
| --- | --- |
| N1#C2 | 1.158 |
| C2-C3 | 1.434 |
| C3:C4 | 1.397 |
| C4:C5 | 1.384 |
| C5:C6 | 1.400 |
| C6-C7 | 1.467 |
| C7=C8 | 1.342 |
| C8-C9 | 1.500 |
| C9-C10 | 1.537 |
| C10-C11 | 1.522 |
| C11-F12 | 1.406 |
| C6:C13 | 1.399 |
| C13:C14 | 1.387 |
| C14:C3 | 1.395 |
| C11-C7 | 1.506 |

| angle | value (degrees) |
| --- | --- |
| N1-C2-C3 | 179.8 |
| C2-C3-C4 | 119.9 |
| C2-C3-C14 | 120.1 |
| C4-C3-C14 | 120.0 |
| C3-C4-C5 | 119.7 |
| C4-C5-C6 | 121.0 |
| C5-C6-C7 | 120.9 |
| C5-C6-C13 | 118.7 |
| C7-C6-C13 | 120.4 |
| C6-C7-C8 | 127.4 |
| C6-C7-C11 | 122.6 |
| C8-C7-C11 | 109.9 |
| C7-C8-C9 | 112.8 |
| C8-C9-C10 | 102.9 |

Cc1cc(OC(F)(F)F)sc1[Si](C)(C)C:

| bond | length (Å) |
| --- | --- |
| C1-C2 | 1.500 |
| C2:C3 | 1.425 |
| C3:C4 | 1.360 |
| C4-O5 | 1.382 |
| O5-C6 | 1.355 |
| C6-F7 | 1.318 |
| C6-F8 | 1.329 |
| C6-F9 | 1.331 |
| C4:S10 | 1.712 |
| S10:C11 | 1.729 |
| C11-Si12 | 1.871 |
| Si12-C13 | 1.867 |
| Si12-C14 | 1.866 |
| Si12-C15 | 1.867 |
| C11:C2 | 1.380 |

| angle | value (degrees) |
| --- | --- |
| C1-C2-C3 | 121.8 |
| C1-C2-C11 | 124.9 |
| C3-C2-C11 | 113.3 |
| C2-C3-C4 | 111.6 |
| C3-C4-O5 | 126.9 |
| C3-C4-S10 | 112.8 |
| O5-C4-S10 | 120.2 |
| C4-O5-C6 | 115.8 |
| O5-C6-F7 | 107.3 |
| O5-C6-F8 | 112.3 |
| O5-C6-F9 | 112.3 |
| F7-C6-F8 | 108.8 |
| F7-C6-F9 | 108.6 |
| F8-C6-F9 | 107.3 |